# Binding of pairs of molecules, computed (gas phase, best geometry found, against the relaxed molecules far apart, ±0.004 eV)

pair: energy gained on contact (eV); closest contact
NC[P@@H]O with benzonitrile (N#Cc1ccccc1): 0.206; H···N 1.96 Å

23
NC[P@@H]O and N#Cc1ccccc1, energy gained on contact 0.206 eV
N -3.925 0.816 1.023
C -3.637 -0.486 1.617
P -1.839 -0.854 1.749
O -1.465 0.189 2.956
H -3.508 0.880 0.103
H -3.495 1.540 1.584
H -4.082 -0.518 2.612
H -4.108 -1.273 1.023
H -1.993 -2.047 2.503
H -0.642 0.656 2.753
N 0.961 1.288 1.820
C 1.365 0.917 0.801
C 1.853 0.443 -0.461
C 1.122 -0.526 -1.152
C 1.600 -0.991 -2.369
C 2.792 -0.495 -2.889
C 3.514 0.471 -2.195
C 3.048 0.945 -0.977
H 0.201 -0.898 -0.726
H 1.043 -1.741 -2.911
H 3.159 -0.862 -3.837
H 4.438 0.854 -2.602
H 3.598 1.694 -0.426